# Conformers of CP(C)[C@H]1CCCCC[C@H]2CNC[C@H](S(C)(=O)=O)[C@H]21, computed (isolated molecules, atoms numbered as in the SMILES, hydrogens last, from a machine-learned potential, ±0.1 kcal/mol)

conformer: shape | relative energy (kcal/mol)
1: C1-P2-C4-C5 63°; C13-C14-S15-C16 68°; C9 on C10 equatorial; S15 on C14 axial; C4 on C19 axial; hydrogen bond N12-H···O18 2.24 Å | 0.00
2: C1-P2-C4-C5 174°; C13-C14-S15-C16 154°; C9 on C10 axial; S15 on C14 equatorial; C4 on C19 equatorial | 1.21
3: C1-P2-C4-C5 54°; C13-C14-S15-C16 167°; C9 on C10 equatorial; S15 on C14 axial; C4 on C19 axial | 2.08
4: C1-P2-C4-C5 164°; C13-C14-S15-C16 94° | 2.09
5: C1-P2-C4-C5 170°; C13-C14-S15-C16 45°; C9 on C10 axial; S15 on C14 equatorial; C4 on C19 equatorial | 2.94